## Bond lengths and angles, computed (gas phase, atoms numbered as in the SMILES, hydrogens last)

### F[C@@H]1C[C@H](C(F)(F)F)CO1

bond: length (Å)
F1-C2: 1.388
C2-C3: 1.522
C3-C4: 1.539
C4-C5: 1.504
C5-F6: 1.336
C5-F7: 1.339
C5-F8: 1.341
C4-C9: 1.536
C9-O10: 1.427
O10-C2: 1.378
C2-H11: 1.086
C3-H12: 1.086
C3-H13: 1.086
C4-H14: 1.088
C9-H15: 1.090
C9-H16: 1.084

angle: value (degrees)
F1-C2-C3: 108.7
F1-C2-O10: 109.6
C3-C2-O10: 106.7
C2-C3-C4: 103.3
C3-C4-C5: 113.2
C3-C4-C9: 103.8
C5-C4-C9: 112.3
C4-C5-F6: 112.5
C4-C5-F7: 111.4
C4-C5-F8: 111.0
F6-C5-F7: 107.2
F6-C5-F8: 107.2
F7-C5-F8: 107.3
C4-C9-O10: 104.6

### C=CCNS(=O)(=O)CC#N

bond: length (Å)
C1=C2: 1.332
C2-C3: 1.499
C3-N4: 1.466
N4-S5: 1.614
S5=O6: 1.424
S5=O7: 1.422
S5-C8: 1.803
C8-C9: 1.454
C9#N10: 1.156
C1-H11: 1.083
C1-H12: 1.080
C2-H13: 1.085
C3-H14: 1.088
C3-H15: 1.090
N4-H16: 1.010
C8-H17: 1.088
C8-H18: 1.088

angle: value (degrees)
C1-C2-C3: 123.2
C2-C3-N4: 114.2
C3-N4-S5: 121.9
N4-S5-O6: 107.9
N4-S5-O7: 106.9
N4-S5-C8: 107.3
O6-S5-O7: 122.9
O6-S5-C8: 104.8
O7-S5-C8: 106.2
S5-C8-C9: 110.9
C8-C9-N10: 176.4